**Torsional energies, calculated (gas phase, the rest relaxed at each angle, atoms numbered as in the SMILES, hydrogens last, from a machine-learned potential, ±0.4 kJ/mol)**

Nc1ccc([C@@H]2NC(=O)NC2=O)cc1

{"c4_c5_c6_n7_angle_degrees": 0, "energy_kj_per_mol": 2.6}
{"c4_c5_c6_n7_angle_degrees": 30, "energy_kj_per_mol": 0.0}
{"c4_c5_c6_n7_angle_degrees": 60, "energy_kj_per_mol": 1.5}
{"c4_c5_c6_n7_angle_degrees": 90, "energy_kj_per_mol": 5.0}
{"c4_c5_c6_n7_angle_degrees": 120, "energy_kj_per_mol": 8.1}
{"c4_c5_c6_n7_angle_degrees": 150, "energy_kj_per_mol": 9.8}
{"c4_c5_c6_n7_angle_degrees": 180, "energy_kj_per_mol": 3.1}
{"c4_c5_c6_n7_angle_degrees": 210, "energy_kj_per_mol": 0.6}
{"c4_c5_c6_n7_angle_degrees": 240, "energy_kj_per_mol": 2.1}
{"c4_c5_c6_n7_angle_degrees": 270, "energy_kj_per_mol": 5.1}
{"c4_c5_c6_n7_angle_degrees": 300, "energy_kj_per_mol": 8.1}
{"c4_c5_c6_n7_angle_degrees": 330, "energy_kj_per_mol": 8.7}

C[C@@H](Cl)c1ccncc1

{"c1_c2_c4_c5_angle_degrees": 0, "energy_kj_per_mol": 3.5}
{"c1_c2_c4_c5_angle_degrees": 30, "energy_kj_per_mol": 6.2}
{"c1_c2_c4_c5_angle_degrees": 60, "energy_kj_per_mol": 3.6}
{"c1_c2_c4_c5_angle_degrees": 90, "energy_kj_per_mol": 0.5}
{"c1_c2_c4_c5_angle_degrees": 120, "energy_kj_per_mol": 0.3}
{"c1_c2_c4_c5_angle_degrees": 150, "energy_kj_per_mol": 2.4}
{"c1_c2_c4_c5_angle_degrees": 180, "energy_kj_per_mol": 3.6}
{"c1_c2_c4_c5_angle_degrees": 210, "energy_kj_per_mol": 6.3}
{"c1_c2_c4_c5_angle_degrees": 240, "energy_kj_per_mol": 3.5}
{"c1_c2_c4_c5_angle_degrees": 270, "energy_kj_per_mol": 0.8}
{"c1_c2_c4_c5_angle_degrees": 300, "energy_kj_per_mol": 0.2}
{"c1_c2_c4_c5_angle_degrees": 330, "energy_kj_per_mol": 2.4}

CC(C)=CC(F)(F)F

{"c2_c4_c5_f6_angle_degrees": 0, "energy_kj_per_mol": 5.2}
{"c2_c4_c5_f6_angle_degrees": 30, "energy_kj_per_mol": 3.1}
{"c2_c4_c5_f6_angle_degrees": 60, "energy_kj_per_mol": 0.0}
{"c2_c4_c5_f6_angle_degrees": 90, "energy_kj_per_mol": 2.9}
{"c2_c4_c5_f6_angle_degrees": 120, "energy_kj_per_mol": 5.2}
{"c2_c4_c5_f6_angle_degrees": 150, "energy_kj_per_mol": 3.1}
{"c2_c4_c5_f6_angle_degrees": 180, "energy_kj_per_mol": 0.0}
{"c2_c4_c5_f6_angle_degrees": 210, "energy_kj_per_mol": 3.1}
{"c2_c4_c5_f6_angle_degrees": 240, "energy_kj_per_mol": 5.2}
{"c2_c4_c5_f6_angle_degrees": 270, "energy_kj_per_mol": 2.9}
{"c2_c4_c5_f6_angle_degrees": 300, "energy_kj_per_mol": 0.0}
{"c2_c4_c5_f6_angle_degrees": 330, "energy_kj_per_mol": 3.1}

C[Si](C)(C)/C=C/C#N

{"c1_si2_c5_c6_angle_degrees": 0, "energy_kj_per_mol": 0.0}
{"c1_si2_c5_c6_angle_degrees": 30, "energy_kj_per_mol": 2.7}
{"c1_si2_c5_c6_angle_degrees": 60, "energy_kj_per_mol": 5.4}
{"c1_si2_c5_c6_angle_degrees": 90, "energy_kj_per_mol": 2.7}
{"c1_si2_c5_c6_angle_degrees": 120, "energy_kj_per_mol": 0.0}
{"c1_si2_c5_c6_angle_degrees": 150, "energy_kj_per_mol": 2.6}
{"c1_si2_c5_c6_angle_degrees": 180, "energy_kj_per_mol": 5.4}
{"c1_si2_c5_c6_angle_degrees": 210, "energy_kj_per_mol": 2.6}
{"c1_si2_c5_c6_angle_degrees": 240, "energy_kj_per_mol": 0.0}
{"c1_si2_c5_c6_angle_degrees": 270, "energy_kj_per_mol": 2.7}
{"c1_si2_c5_c6_angle_degrees": 300, "energy_kj_per_mol": 5.4}
{"c1_si2_c5_c6_angle_degrees": 330, "energy_kj_per_mol": 2.7}

CC(C)(C)c1ccncn1

{"c1_c2_c5_c6_angle_degrees": 0, "energy_kj_per_mol": 0.0}
{"c1_c2_c5_c6_angle_degrees": 30, "energy_kj_per_mol": 3.5}
{"c1_c2_c5_c6_angle_degrees": 60, "energy_kj_per_mol": 3.9}
{"c1_c2_c5_c6_angle_degrees": 90, "energy_kj_per_mol": 3.4}
{"c1_c2_c5_c6_angle_degrees": 120, "energy_kj_per_mol": 0.0}
{"c1_c2_c5_c6_angle_degrees": 150, "energy_kj_per_mol": 3.3}
{"c1_c2_c5_c6_angle_degrees": 180, "energy_kj_per_mol": 3.9}
{"c1_c2_c5_c6_angle_degrees": 210, "energy_kj_per_mol": 3.3}
{"c1_c2_c5_c6_angle_degrees": 240, "energy_kj_per_mol": 0.0}
{"c1_c2_c5_c6_angle_degrees": 270, "energy_kj_per_mol": 3.4}
{"c1_c2_c5_c6_angle_degrees": 300, "energy_kj_per_mol": 3.9}
{"c1_c2_c5_c6_angle_degrees": 330, "energy_kj_per_mol": 3.5}

CC(C)(C)c1ccc(S(C)(=O)=O)[nH]1

{"c7_c8_s9_c10_angle_degrees": 0, "energy_kj_per_mol": 17.3}
{"c7_c8_s9_c10_angle_degrees": 30, "energy_kj_per_mol": 11.5}
{"c7_c8_s9_c10_angle_degrees": 60, "energy_kj_per_mol": 2.3}
{"c7_c8_s9_c10_angle_degrees": 90, "energy_kj_per_mol": 0.3}
{"c7_c8_s9_c10_angle_degrees": 120, "energy_kj_per_mol": 8.3}
{"c7_c8_s9_c10_angle_degrees": 150, "energy_kj_per_mol": 22.5}
{"c7_c8_s9_c10_angle_degrees": 180, "energy_kj_per_mol": 34.6}
{"c7_c8_s9_c10_angle_degrees": 210, "energy_kj_per_mol": 22.5}
{"c7_c8_s9_c10_angle_degrees": 240, "energy_kj_per_mol": 8.3}
{"c7_c8_s9_c10_angle_degrees": 270, "energy_kj_per_mol": 0.3}
{"c7_c8_s9_c10_angle_degrees": 300, "energy_kj_per_mol": 2.3}
{"c7_c8_s9_c10_angle_degrees": 330, "energy_kj_per_mol": 11.5}